Effects of one substituent (calculated, gas phase, 298.15 K, ±0.5 kcal/mol):

Bond dissociation enthalpy

substituent: molecule, product, bond dissociation enthalpy (kcal/mol)
methyl: CC(=O)OC(C)CO, [CH3] + CC(CO)O[C]=O, 93.8
H: CC(=O)OCCO, [CH3] + O=[C]OCCO, 94.6
2-furyl: CC(=O)OC(CO)c1ccco1, [CH3] + O=[C]OC(CO)c1ccco1, 94.8
hydroxymethyl: CC(=O)OC(CO)CO, [CH3] + O=[C]OC(CO)CO, 94.8
bromo: CC(=O)OC(Br)CO, [CH3] + O=[C]OC(Br)CO, 96.0
trifluoromethoxy: CC(=O)OC(CO)OC(F)(F)F, [CH3] + O=[C]OC(CO)OC(F)(F)F, 96.5

substituent: molecule, product, bond dissociation enthalpy (kcal/mol)
mercapto: SCNCBr, SC[N]CBr + [H], 98.8
ethyl: CCCNCBr, CCC[N]CBr + [H], 99.1
isopropyl: CC(C)CNCBr, CC(C)C[N]CBr + [H], 99.3
hydroxymethyl: OCCNCBr, OCC[N]CBr + [H], 99.4
methylthio: CSCNCBr, CSC[N]CBr + [H], 99.4
methylsulfonyl: CS(=O)(=O)CNCBr, CS(=O)(=O)C[N]CBr + [H], 99.5
H: CNCBr, C[N]CBr + [H], 99.8
methyl: CCNCBr, CC[N]CBr + [H], 99.8
dimethylamino: CN(C)CNCBr, CN(C)C[N]CBr + [H], 100.1
ethynyl: C#CCNCBr, C#CC[N]CBr + [H], 100.2
aminomethyl: NCCNCBr, NCC[N]CBr + [H], 100.2
benzyl: BrCNCCc1ccccc1, BrC[N]CCc1ccccc1 + [H], 100.4
cyano: N#CCNCBr, N#CC[N]CBr + [H], 100.5
cyclopropyl: BrCNCC1CC1, BrC[N]CC1CC1 + [H], 100.7
methoxy: COCNCBr, COC[N]CBr + [H], 100.8
formyl: O=CCNCBr, O=CC[N]CBr + [H], 100.8
acetyl: CC(=O)CNCBr, CC(=O)C[N]CBr + [H], 100.9
vinyl: C=CCNCBr, C=CC[N]CBr + [H], 101.0
carboxy: O=C(O)CNCBr, O=C(O)C[N]CBr + [H], 101.6
nitro: O=[N+]([O-])CNCBr, O=[N+]([O-])C[N]CBr + [H], 102.5

Deprotonation enthalpy

substituent: molecule, product, deprotonation enthalpy (kcal/mol)
methylsulfonyl: CC(=O)OCNC(=O)NCS(C)(=O)=O, CC(=O)OCNC(=O)[N-]CS(C)(=O)=O, 337.6
nitro: CC(=O)OCNC(=O)NC[N+](=O)[O-], CC(=O)OCNC(=O)[N-]C[N+](=O)[O-], 340.1
trifluoromethyl: CC(=O)OCNC(=O)NCC(F)(F)F, CC(=O)OCNC(=O)[N-]CC(F)(F)F, 343.5
acetyl: CC(=O)CNC(=O)NCOC(C)=O, CC(=O)C[N-]C(=O)NCOC(C)=O, 346.5
formyl: CC(=O)OCNC(=O)NCC=O, CC(=O)OCNC(=O)[N-]CC=O, 346.5
mercapto: CC(=O)OCNC(=O)NCS, CC(=O)OCNC(=O)[N-]CS, 346.6
hydroxymethyl: CC(=O)OCNC(=O)NCCO, CC(=O)OCNC(=O)[N-]CCO, 347.4
methylthio: CSCNC(=O)NCOC(C)=O, CSC[N-]C(=O)NCOC(C)=O, 347.8
fluoro: CC(=O)OCNC(=O)NCF, CC(=O)OCNC(=O)[N-]CF, 347.9
ethynyl: C#CCNC(=O)NCOC(C)=O, C#CC[N-]C(=O)NCOC(C)=O, 349.3
acetoxy: CC(=O)OCNC(=O)NCOC(C)=O, CC(=O)OC[N-]C(=O)NCOC(C)=O, 349.5
amino: CC(=O)OCNC(=O)NCN, CC(=O)OCNC(=O)[N-]CN, 350.8
dimethylamino: CC(=O)OCNC(=O)NCN(C)C, CC(=O)OCNC(=O)[N-]CN(C)C, 350.9
vinyl: C=CCNC(=O)NCOC(C)=O, C=CC[N-]C(=O)NCOC(C)=O, 352.2
benzyl: CC(=O)OCNC(=O)NCCc1ccccc1, CC(=O)OCNC(=O)[N-]CCc1ccccc1, 352.2
tert-butyl: CC(=O)OCNC(=O)NCC(C)(C)C, CC(=O)OCNC(=O)[N-]CC(C)(C)C, 352.7
cyclopropyl: CC(=O)OCNC(=O)NCC1CC1, CC(=O)OCNC(=O)[N-]CC1CC1, 353.8
ethyl: CCCNC(=O)NCOC(C)=O, CCC[N-]C(=O)NCOC(C)=O, 354.2
methyl: CCNC(=O)NCOC(C)=O, CC[N-]C(=O)NCOC(C)=O, 355.2
H: CNC(=O)NCOC(C)=O, C[N-]C(=O)NCOC(C)=O, 355.7